Bond dissociation enthalpies of Cn1nccc1NO, calculated (isolated molecules, 298.15 K, from a machine-learned potential, ±0.5 kcal/mol)

bond: radicals formed, bond dissociation enthalpy (kcal/mol)
C-N: [CH3] + ONC1=CC=N[N]1, 78.8
C-N: Cn1[c]ccn1 + [NH]O, 89.5
N-O: Cn1nccc1[NH] + [OH], 42.8
C-H: [CH2]n1nccc1NO + [H], 94.6
C-H: Cn1n[c]cc1NO + [H], 116.9
C-H: Cn1nc[c]c1NO + [H], 120.4
N-H: Cn1nccc1[N]O + [H], 74.7
O-H: Cn1nccc1N[O] + [H], 74.3